Calculated electron affinities of radicals (gas phase, 298.15 K, machine-learned potential, ±0.5 kcal/mol):

radical: anion; electron affinity (kcal/mol)
[CH2]S(=O)(=O)C(Cl)CO: [CH2-]S(=O)(=O)C(Cl)CO; 67.3
CS(=O)(=O)[C](Cl)CO: CS(=O)(=O)[C-](Cl)CO; 59.0
CS(=O)(=O)C(Cl)C[O]: CS(=O)(=O)C(Cl)C[O-]; 69.5